**Electron affinities of radicals (computed, gas phase, 298.15 K, from a machine-learned potential, ±0.02 eV)**

| radical | anion | electron affinity (eV) |
| --- | --- | --- |
| [CH2]C(=O)NCNC(=O)C(N)[N+](=O)[O-] | [CH2-]C(=O)NCNC(=O)C(N)[N+](=O)[O-] | 2.285 |
| CC(=O)[N]CNC(=O)C(N)[N+](=O)[O-] | CC(=O)[N-]CNC(=O)C(N)[N+](=O)[O-] | 3.462 |
| CC(=O)NC[N]C(=O)C(N)[N+](=O)[O-] | CC(=O)NC[N-]C(=O)C(N)[N+](=O)[O-] | 3.737 |
| O=C([CH]c1ccncc1)C=COC(F)(F)F | O=C(C=COC(F)(F)F)[CH-]c1ccncc1 | 2.892 |
| C[Si](C)(C)C1=CN=C[N]1 | C[Si](C)(C)c1cnc[n-]1 | 2.833 |